# Computed interaction energies (isolated molecules, molecules kept rigid in the shapes that they have in contact, zero with the same shapes far apart, from a machine-learned potential, ±0.1 kcal/mol)

## [Cl-] and O=CC=O, Cl···C

distance (Å): interaction energy (kcal/mol)
- 2.26: -16.8
- 2.46: -22.2
- 2.66: -23.5
- 2.86: -22.7
- 3.06: -20.9
- 3.36: -17.7
- 3.66: -14.7
- 4.16: -10.8
- 4.66: -8.0
- 5.66: -4.7
- 6.66: -3.0
- 8.66: -1.6

## CSC(C)=O and O, O···H

- 1.53: -1.9
- 1.73: -5.6
- 1.93: -6.4
- 2.13: -6.0
- 2.33: -5.2
- 2.63: -4.0
- 2.93: -2.9
- 3.43: -1.8
- 3.93: -1.1
- 4.93: -0.5
- 5.93: -0.3
- 7.93: -0.1

## C[Si](C)(C)C=S and Oc1ccccc1, S···H

- 2.00: -3.6
- 2.20: -6.6
- 2.40: -7.2
- 2.60: -6.8
- 2.80: -6.0
- 3.10: -4.7
- 3.40: -3.5
- 3.90: -2.2
- 4.40: -1.4
- 5.40: -0.6
- 6.40: -0.3
- 8.40: -0.1

## C#N and [H][H], C···H

- 3.12: -0.1
- 3.32: -0.4
- 3.52: -0.4
- 3.72: -0.4
- 3.92: -0.4
- 4.22: -0.3
- 4.52: -0.2
- 5.02: -0.1
- 5.52: -0.1
- 6.52: 0.0
- 7.52: 0.0
- 9.52: 0.0